Computed conformers (isolated molecules, atoms numbered as in the SMILES, hydrogens last, machine-learned potential, ±0.1 kcal/mol)

CC[C@@H]1CC[C@@]23[C@H]1C[C@H]([Si](C)(C)C)CC[C@@]2(OC#N)CCN3C:

conformer: shape | ΔE (kcal/mol)
1: C1-C2-C3-C4 -67°; C8-C9-Si10-C11 177°; C15-C16-O17-C18 67° | 0.00
2: C1-C2-C3-C4 67°; C8-C9-Si10-C11 179°; C15-C16-O17-C18 67° | 0.58
3: C1-C2-C3-C4 -158°; C8-C9-Si10-C11 -62°; C15-C16-O17-C18 67° | 1.93
4: C1-C2-C3-C4 -66°; C8-C9-Si10-C11 179°; C15-C16-O17-C18 67° | 2.21

CC[C@@H]1CC[C@@]23[C@H]1C[C@H]([Si](C)(C)C)CC[C@]2(OC#N)CCN3C:

1: C1-C2-C3-C4 -67°; C8-C9-Si10-C11 48°; C15-C16-O17-C18 -60° | 0.00
2: C1-C2-C3-C4 179°; C8-C9-Si10-C11 49°; C15-C16-O17-C18 -59° | 0.53
3: C1-C2-C3-C4 66°; C8-C9-Si10-C11 167°; C15-C16-O17-C18 -61° | 1.25

CC[C@@H]1CC[C@@H]2[C@@H](C1)N[C@@H]2C(F)(F)F:

1: C1-C2-C3-C4 -172°; N9-C10-C11-F12 -53°; C2 on C3 equatorial; C10 on C6 equatorial; N9 on C7 equatorial | 0.00
2: C1-C2-C3-C4 -61°; N9-C10-C11-F12 -53°; C2 on C3 equatorial; C10 on C6 equatorial; N9 on C7 equatorial | 0.14
3: C1-C2-C3-C4 66°; N9-C10-C11-F12 -54°; C2 on C3 equatorial; C10 on C6 equatorial; N9 on C7 equatorial | 0.82
4: C1-C2-C3-C4 -172°; N9-C10-C11-F12 69°; C2 on C3 equatorial; C10 on C6 equatorial; N9 on C7 equatorial | 2.87
5: C1-C2-C3-C4 -60°; N9-C10-C11-F12 69°; C2 on C3 equatorial; C10 on C6 equatorial; N9 on C7 equatorial | 3.02

CC[C@@H]1CC[C@@H]2[C@H](C(F)(F)F)N[C@@H]2C1:

1: C1-C2-C3-C4 -60°; C6-C7-C8-F9 -177° | 0.00
2: C1-C2-C3-C4 -176°; C6-C7-C8-F9 64° | 0.64
3: C1-C2-C3-C4 71°; C6-C7-C8-F9 -56° | 0.76
4: C1-C2-C3-C4 -60°; C6-C7-C8-F9 -56° | 1.20

CC[C@@H]1CC[C@@H]2[C@H](CC[C@@H]3C[C@H](Sc4ccccn4)[C@@H]32)C1:

1: C1-C2-C3-C4 -63°; C11-C12-S13-C14 75°; C12-S13-C14-C15 -175° | 0.00
2: C1-C2-C3-C4 -64°; C11-C12-S13-C14 156°; C12-S13-C14-C15 176° | 0.19
3: C1-C2-C3-C4 62°; C11-C12-S13-C14 77°; C12-S13-C14-C15 -179° | 0.80
4: C1-C2-C3-C4 63°; C11-C12-S13-C14 157°; C12-S13-C14-C15 175° | 1.05
5: C1-C2-C3-C4 -65°; C11-C12-S13-C14 170°; C12-S13-C14-C15 -178° | 1.70

CC[C@@H]1CC[C@@H]2[C@H](CC[C@H]3C[C@@H](Sc4ccccn4)[C@@H]32)C1:

1: C1-C2-C3-C4 -174°; C11-C12-S13-C14 -78°; C12-S13-C14-C15 178° | 0.00
2: C1-C2-C3-C4 -63°; C11-C12-S13-C14 -78°; C12-S13-C14-C15 178° | 0.04
3: C1-C2-C3-C4 -61°; C11-C12-S13-C14 -80°; C12-S13-C14-C15 -178° | 0.06
4: C1-C2-C3-C4 -63°; C11-C12-S13-C14 -155°; C12-S13-C14-C15 -173° | 0.46